**Conformers, computed (isolated molecules, atoms numbered as in the SMILES, hydrogens last, ±0.4 kJ/mol)**

N#Cc1n[nH]nc1C#CCC(=O)[C@H]1CCC[C@@H]2CCC[C@@H]2C1

conformer	shape	ΔE (kJ/mol)
1	C9-C10-C11-O12 -79°; C10-C11-C13-C14 172°	0.00
2	C9-C10-C11-O12 -131°; C10-C11-C13-C14 135°	3.18
3	C9-C10-C11-O12 -133°; C10-C11-C13-C14 42°	4.52
4	C9-C10-C11-O12 133°; C10-C11-C13-C14 -43°	5.60
5	C9-C10-C11-O12 -138°; C10-C11-C13-C14 -94°	6.91

CO[C@@H]1CC[C@@H](CO)CC1

conformer	shape	ΔE (kJ/mol)
1	C1-O2-C3-C4 -165°; C5-C6-C7-O8 -176°; C6-C7-O8-H22 180°; O2 on C3 equatorial; C7 on C6 equatorial	0.00
2	C1-O2-C3-C4 -74°; C5-C6-C7-O8 -60°; C6-C7-O8-H22 -64°; O2 on C3 equatorial; C7 on C6 equatorial	0.38
3	C1-O2-C3-C4 -75°; C5-C6-C7-O8 62°; C6-C7-O8-H22 -180°; O2 on C3 equatorial; C7 on C6 equatorial	1.38
4	C1-O2-C3-C4 -74°; C5-C6-C7-O8 61°; C6-C7-O8-H22 70°; O2 on C3 equatorial; C7 on C6 equatorial	1.82
5	C1-O2-C3-C4 69°; C5-C6-C7-O8 -175°; C6-C7-O8-H22 -178°; O2 on C3 equatorial; C7 on C6 equatorial	8.67

NC[C@H](NC1CCC1)C(=O)O

conformer	shape	ΔE (kJ/mol)
1	H12-N1-C2-C3 -164°; N1-C2-C3-N4 60°; C2-C3-N4-C5 86°; C3-N4-C5-C6 178°; C2-C3-C9-O10 -35°; hydrogen bond O11-H···N4 1.89 Å	0.00
2	H12-N1-C2-C3 79°; N1-C2-C3-N4 57°; C2-C3-N4-C5 98°; C3-N4-C5-C6 69°; C2-C3-C9-O10 -40°; hydrogen bond O11-H···N4 1.88 Å	2.50
3	H12-N1-C2-C3 175°; N1-C2-C3-N4 -63°; C2-C3-N4-C5 157°; C3-N4-C5-C6 176°; C2-C3-C9-O10 96°	8.24
4	H12-N1-C2-C3 -69°; N1-C2-C3-N4 -61°; C2-C3-N4-C5 166°; C3-N4-C5-C6 -176°; C2-C3-C9-O10 98°	8.76